# Calculated electron affinities of radicals (gas phase, 298.15 K, ±0.02 eV)

radical: anion | electron affinity (eV)
O=C[CH]NS(=O)(=O)CO: O=C[CH-]NS(=O)(=O)CO | 2.902
O=CC[N]S(=O)(=O)CO: O=CC[N-]S(=O)(=O)CO | 3.626
O=CCNS(=O)(=O)[CH]O: O=CCNS(=O)(=O)[CH-]O | 1.896
[O]CS(=O)(=O)NCC=O: O=CCNS(=O)(=O)C[O-] | 3.452
Cc1ccc(CC(=O)C=C([O])C#N)cc1: Cc1ccc(CC(=O)C=C([O-])C#N)cc1 | 3.565
CC(C)(C)C(C)(C)[CH]S(C)(=O)=O: CC(C)(C)C(C)(C)[CH-]S(C)(=O)=O | 2.087
[CH2]S(=O)(=O)CC(C)(C)C(C)(C)C: [CH2-]S(=O)(=O)CC(C)(C)C(C)(C)C | 2.284
[O]C(=O)Oc1nnn(CCOC(CSc2ncco2)C(=O)O)n1: O=C([O-])Oc1nnn(CCOC(CSc2ncco2)C(=O)O)n1 | 5.055
O=C(O)Oc1nnn(CCO[C](CSc2ncco2)C(=O)O)n1: O=C(O)Oc1nnn(CCO[C-](CSc2ncco2)C(=O)O)n1 | 2.365
[O]C(=O)C(CSc1ncco1)OCCn1nnc(OC(=O)O)n1: O=C(O)Oc1nnn(CCOC(CSc2ncco2)C(=O)[O-])n1 | 4.188
[C]#CCC(C(N)=O)c1ccccc1: [C-]#CCC(C(N)=O)c1ccccc1 | 3.547
C#CC[C](C(N)=O)c1ccccc1: C#CC[C-](C(N)=O)c1ccccc1 | 1.892
C#CCC(C([NH])=O)c1ccccc1: C#CCC(C([NH-])=O)c1ccccc1 | 3.210